Conformers, calculated (isolated molecules, atoms numbered as in the SMILES, hydrogens last, from a machine-learned potential, ±0.4 kJ/mol)

NCC[C@@H](N=O)C(=O)O:

conformer: shape, ΔE (kJ/mol)
1: H10-N1-C2-C3 63°; N1-C2-C3-C4 54°; C2-C3-C4-N5 163°; C3-C4-N5-O6 1°; C3-C4-C7-O8 -36°, 0.00
2: H10-N1-C2-C3 157°; N1-C2-C3-C4 -64°; C2-C3-C4-N5 -31°; C3-C4-N5-O6 -115°; C3-C4-C7-O8 125°; hydrogen bond O9-H···N1 1.72 Å, 1.70
3: H10-N1-C2-C3 -171°; N1-C2-C3-C4 62°; C2-C3-C4-N5 79°; C3-C4-N5-O6 0°; C3-C4-C7-O8 -16°, 3.07
4: H10-N1-C2-C3 -169°; N1-C2-C3-C4 60°; C2-C3-C4-N5 75°; C3-C4-N5-O6 3°; C3-C4-C7-O8 -90°, 5.78
5: H10-N1-C2-C3 160°; N1-C2-C3-C4 56°; C2-C3-C4-N5 63°; C3-C4-N5-O6 -100°; C3-C4-C7-O8 118°, 6.49

NCC[C@@H](N=O)C(F)F:

1: H10-N1-C2-C3 161°; N1-C2-C3-C4 56°; C2-C3-C4-N5 62°; C3-C4-N5-O6 -99°; C3-C4-C7-F8 61°, 0.00
2: H10-N1-C2-C3 177°; N1-C2-C3-C4 -65°; C2-C3-C4-N5 -55°; C3-C4-N5-O6 -95°; C3-C4-C7-F8 55°, 2.21
3: H10-N1-C2-C3 176°; N1-C2-C3-C4 -53°; C2-C3-C4-N5 82°; C3-C4-N5-O6 -160°; C3-C4-C7-F8 -53°, 3.03
4: H10-N1-C2-C3 165°; N1-C2-C3-C4 -59°; C2-C3-C4-N5 157°; C3-C4-N5-O6 124°; C3-C4-C7-F8 -44°, 3.46
5: H10-N1-C2-C3 66°; N1-C2-C3-C4 64°; C2-C3-C4-N5 168°; C3-C4-N5-O6 -106°; C3-C4-C7-F8 -168°, 5.08